Bond dissociation enthalpies (computed, isolated molecules, 298.15 K, some bonds left out, machine-learned potential, ±0.02 eV):

**O=CCC(=O)C1CO1**

bond	radicals formed	bond dissociation enthalpy (eV)
C-C	formyl radical, [CH]=O + [CH2]C(=O)C1CO1	3.257
C-C	[CH2]C=O + O=[C]C1CO1	3.338
C-C	O=[C]CC=O + [CH]1CO1	3.867
C-H	O=[C]CC(=O)C1CO1 + hydrogen atom, [H]	3.872
C-H	O=C[CH]C(=O)C1CO1 + hydrogen atom, [H]	3.875
C-H	O=CCC(=O)[C]1CO1 + hydrogen atom, [H]	4.234
C-H	O=CCC(=O)C1[CH]O1 + hydrogen atom, [H]	4.531

**Cc1cc2cccc([N+](=O)[O-])c2[nH]1**

bond	radicals formed	bond dissociation enthalpy (eV)
C-N	Cc1cc2ccc[c]c2[nH]1 + O=[N+][O-]	3.402
C-H	[CH2]c1cc2cccc([N+](=O)[O-])c2[nH]1 + hydrogen atom, [H]	3.791
C-C	methyl radical, [CH3] + O=[N+]([O-])c1cccc2c[c][nH]c12	4.877
C-H	Cc1cc2[c]ccc([N+](=O)[O-])c2[nH]1 + hydrogen atom, [H]	4.917
C-H	Cc1cc2c[c]cc([N+](=O)[O-])c2[nH]1 + hydrogen atom, [H]	4.934
C-H	Cc1cc2cc[c]c([N+](=O)[O-])c2[nH]1 + hydrogen atom, [H]	5.019
C-H	Cc1[c]c2cccc([N+](=O)[O-])c2[nH]1 + hydrogen atom, [H]	5.221

**C#CC1C=CC(F)C=C1**

bond	radicals formed	bond dissociation enthalpy (eV)
C-H	C#C[C]1C=CC(F)C=C1 + hydrogen atom, [H]	2.956
C-H	C#CC1C=C[C](F)C=C1 + hydrogen atom, [H]	3.318
C-F	C#CC1C=C[CH]C=C1 + fluorine atom, [F]	3.885
C-C	[C]#C + FC1C=C[CH]C=C1	4.272
C-H	C#CC1[C]=CC(F)C=C1 + hydrogen atom, [H]	4.830
C-H	C#CC1C=[C]C(F)C=C1 + hydrogen atom, [H]	4.839
C-H	[C]#CC1C=CC(F)C=C1 + hydrogen atom, [H]	5.787

**CN(C)CCCCF**

bond	radicals formed	bond dissociation enthalpy (eV)
C-N	methyl radical, [CH3] + C[N]CCCCF	3.397
C-N	C[N]C + [CH2]CCCF	3.453
C-C	[CH2]N(C)C + [CH2]CCF	3.531
C-C	[CH2]CN(C)C + [CH2]CF	3.916
C-H	CN(C)[CH]CCCF + hydrogen atom, [H]	3.988
C-C	[CH2]CCN(C)C + [CH2]F	4.003
C-H	[CH2]N(C)CCCCF + hydrogen atom, [H]	4.014
C-H	CN(C)C[CH]CCF + hydrogen atom, [H]	4.289
C-H	CN(C)CCC[CH]F + hydrogen atom, [H]	4.316
C-H	CN(C)CC[CH]CF + hydrogen atom, [H]	4.330
C-F	[CH2]CCCN(C)C + fluorine atom, [F]	4.927